**Conformers (computed, isolated molecules, atoms numbered as in the SMILES, hydrogens last, machine-learned potential, ±0.004 eV)**

CN(C)CCCCCN(C)C

conformer: shape, energy above the lowest (eV)
1: C1-N2-C4-C5 -170°; N2-C4-C5-C6 174°; C4-C5-C6-C7 176°; C5-C6-C7-C8 59°; C6-C7-C8-N9 51°, 0.000
2: C1-N2-C4-C5 -170°; N2-C4-C5-C6 174°; C4-C5-C6-C7 -180°; C5-C6-C7-C8 -180°; C6-C7-C8-N9 174°, 0.013
3: C1-N2-C4-C5 -67°; N2-C4-C5-C6 -169°; C4-C5-C6-C7 -60°; C5-C6-C7-C8 -55°; C6-C7-C8-N9 -53°, 0.013
4: C1-N2-C4-C5 -171°; N2-C4-C5-C6 177°; C4-C5-C6-C7 -60°; C5-C6-C7-C8 -55°; C6-C7-C8-N9 -52°, 0.020
5: C1-N2-C4-C5 -170°; N2-C4-C5-C6 171°; C4-C5-C6-C7 67°; C5-C6-C7-C8 172°; C6-C7-C8-N9 58°, 0.029

FC(F)(F)OC=C=CCS

1: F1-C2-O5-C6 179°; C2-O5-C6-C7 1°; C7-C8-C9-S10 115°; C8-C9-S10-H15 -60°, 0.000
2: F1-C2-O5-C6 62°; C2-O5-C6-C7 -3°; C7-C8-C9-S10 117°; C8-C9-S10-H15 -60°, 0.019
3: F1-C2-O5-C6 61°; C2-O5-C6-C7 173°; C7-C8-C9-S10 118°; C8-C9-S10-H15 -60°, 0.027
4: F1-C2-O5-C6 61°; C2-O5-C6-C7 171°; C7-C8-C9-S10 115°; C8-C9-S10-H15 69°, 0.068

CC(C)(C)[C@@H]1CCC(=O)[C@@H](CO)C1

1: C1-C2-C5-C6 72°; C8-C10-C11-O12 -64°; C10-C11-O12-H31 61°; hydrogen bond O12-H···O9 2.07 Å, 0.000
2: C1-C2-C5-C6 65°; C8-C10-C11-O12 -63°; C10-C11-O12-H31 64°; hydrogen bond O12-H···O9 2.12 Å, 0.022
3: C1-C2-C5-C6 -49°; C8-C10-C11-O12 58°; C10-C11-O12-H31 -70°; hydrogen bond O12-H···O9 2.22 Å, 0.024
4: C1-C2-C5-C6 168°; C8-C10-C11-O12 -62°; C10-C11-O12-H31 65°; hydrogen bond O12-H···O9 2.12 Å, 0.065
5: C1-C2-C5-C6 -167°; C8-C10-C11-O12 -174°; C10-C11-O12-H31 177°, 0.098

CC(=O)C/C=C\CC#N

1: C1-C2-C4-C5 -171°; C2-C4-C5-C6 52°; C5-C6-C7-C8 36°, 0.000
2: C1-C2-C4-C5 81°; C2-C4-C5-C6 78°; C5-C6-C7-C8 123°, 0.041
3: C1-C2-C4-C5 -83°; C2-C4-C5-C6 113°; C5-C6-C7-C8 -99°, 0.053
4: C1-C2-C4-C5 75°; C2-C4-C5-C6 77°; C5-C6-C7-C8 -136°, 0.060

CC(C)(C)[SiH2]OCc1ccc(N)cc1

1: C1-C2-Si5-O6 -170°; C2-Si5-O6-C7 -103°; Si5-O6-C7-C8 79°; O6-C7-C8-C9 65°; C10-C11-N12-H30 157°, 0.000
2: C1-C2-Si5-O6 167°; C2-Si5-O6-C7 97°; Si5-O6-C7-C8 -82°; O6-C7-C8-C9 121°; C10-C11-N12-H30 -25°, 0.001
3: C1-C2-Si5-O6 73°; C2-Si5-O6-C7 -95°; Si5-O6-C7-C8 83°; O6-C7-C8-C9 -125°; C10-C11-N12-H30 -27°, 0.005
4: C1-C2-Si5-O6 178°; C2-Si5-O6-C7 -175°; Si5-O6-C7-C8 -65°; O6-C7-C8-C9 -66°; C10-C11-N12-H30 -27°, 0.023
5: C1-C2-Si5-O6 180°; C2-Si5-O6-C7 -171°; Si5-O6-C7-C8 73°; O6-C7-C8-C9 63°; C10-C11-N12-H30 27°, 0.034

O=C(O)c1cnc(S)c(S[C@@H](Cl)c2nnon2)n1

1: O1-C2-O3-H19 0°; O1-C2-C4-C5 1°; N6-C7-S8-H21 1°; C7-C9-S10-C11 -173°; C9-S10-C11-Cl12 80°, 0.000
2: O1-C2-O3-H19 180°; O1-C2-C4-C5 -1°; N6-C7-S8-H21 -1°; C7-C9-S10-C11 -101°; C9-S10-C11-Cl12 -71°; hydrogen bond O3-H···N18 2.04 Å, 0.032
3: O1-C2-O3-H19 0°; O1-C2-C4-C5 0°; N6-C7-S8-H21 -169°; C7-C9-S10-C11 -168°; C9-S10-C11-Cl12 79°, 0.033
4: O1-C2-O3-H19 178°; O1-C2-C4-C5 -3°; N6-C7-S8-H21 -172°; C7-C9-S10-C11 179°; C9-S10-C11-Cl12 -66°; hydrogen bond O3-H···N17 2.18 Å; hydrogen bond O3-H···N18 2.15 Å, 0.054
5: O1-C2-O3-H19 0°; O1-C2-C4-C5 0°; N6-C7-S8-H21 -169°; C7-C9-S10-C11 -171°; C9-S10-C11-Cl12 80°, 0.077